## Computed weakest bonds (gas phase, 298.15 K, from a machine-learned potential, ±0.02 eV)

molecule: weakest bond; bond dissociation enthalpy (eV)
- N#CCO[N+](=O)[O-]: N-O; 1.713
- COC(=O)C=CC(=O)OO: O-O; 2.011
- O=[N+]([O-])Nc1ccc([N+](=O)[O-])cc1: N-N; 1.482
- O=C1CC([N+](=O)[O-])CN1[N+](=O)[O-]: N-N; 1.926